## Conformers, computed (gas phase, atoms numbered as in the SMILES, hydrogens last, ±0.4 kJ/mol)

### C[C@H]1CC[C@H](B(O)O)CO1

conformer: shape | ΔE (kJ/mol)
1: C4-C5-B6-O7 -152°; C5-B6-O7-H20 -179°; C5-B6-O8-H21 178°; C1 on C2 equatorial; B6 on C5 equatorial | 0.0
2: C4-C5-B6-O7 -92°; C5-B6-O7-H20 -2°; C5-B6-O8-H21 3°; C1 on C2 equatorial; B6 on C5 equatorial | 0.6
3: C4-C5-B6-O7 -55°; C5-B6-O7-H20 -179°; C5-B6-O8-H21 180°; C1 on C2 equatorial; B6 on C5 equatorial | 1.9
4: C4-C5-B6-O7 -155°; C5-B6-O7-H20 -177°; C5-B6-O8-H21 177° | 26.5
5: C4-C5-B6-O7 -168°; C5-B6-O7-H20 -179°; C5-B6-O8-H21 178° | 26.7

### C[C@H]1CC[C@H](B(O)O)O[C@@]1(N)S(C)(=O)=O

1: C4-C5-B6-O7 64°; C5-B6-O7-H25 -178°; C5-B6-O8-H26 0°; O9-C10-N11-H27 163°; O9-C10-S12-C13 -40°; C1 on C2 equatorial; B6 on C5 equatorial; N11 on C10 equatorial; S12 on C10 axial; hydrogen bond O8-H···O9 2.15 Å | 0.0
2: C4-C5-B6-O7 -126°; C5-B6-O7-H25 -2°; C5-B6-O8-H26 1°; O9-C10-N11-H27 47°; O9-C10-S12-C13 -157°; C1 on C2 equatorial; B6 on C5 equatorial; N11 on C10 equatorial; S12 on C10 axial; hydrogen bond O7-H···O9 2.13 Å | 12.3
3: C4-C5-B6-O7 -162°; C5-B6-O7-H25 -178°; C5-B6-O8-H26 -5°; O9-C10-N11-H27 46°; O9-C10-S12-C13 -45°; C1 on C2 equatorial; B6 on C5 equatorial; N11 on C10 equatorial; S12 on C10 axial | 24.0
4: C4-C5-B6-O7 29°; C5-B6-O7-H25 175°; C5-B6-O8-H26 -179°; O9-C10-N11-H27 156°; O9-C10-S12-C13 -39°; C1 on C2 equatorial; B6 on C5 equatorial; N11 on C10 equatorial; S12 on C10 axial | 25.1

### C[C@H]1CC[C@@H](B(O)O)O[C@@]1(N)S(C)(=O)=O

1: C4-C5-B6-O7 -42°; C5-B6-O7-H25 3°; C5-B6-O8-H26 -1°; O9-C10-N11-H27 68°; O9-C10-S12-C13 40°; C1 on C2 axial; B6 on C5 equatorial; N11 on C10 axial; S12 on C10 equatorial; hydrogen bond O8-H···O9 2.17 Å; hydrogen bond N11-H···O15 2.27 Å | 0.0
2: C4-C5-B6-O7 -68°; C5-B6-O7-H25 177°; C5-B6-O8-H26 1°; O9-C10-N11-H27 -102°; O9-C10-S12-C13 -76°; C1 on C2 axial; B6 on C5 equatorial; N11 on C10 axial; S12 on C10 equatorial; hydrogen bond O8-H···O9 2.14 Å | 2.1
3: C4-C5-B6-O7 -71°; C5-B6-O7-H25 -3°; C5-B6-O8-H26 1°; O9-C10-N11-H27 175°; O9-C10-S12-C13 -66°; C1 on C2 axial; B6 on C5 equatorial; N11 on C10 axial; S12 on C10 equatorial; hydrogen bond O8-H···O9 2.14 Å | 7.6
4: C4-C5-B6-O7 -38°; C5-B6-O7-H25 -176°; C5-B6-O8-H26 180°; O9-C10-N11-H27 51°; O9-C10-S12-C13 -59°; C1 on C2 axial; B6 on C5 equatorial; N11 on C10 axial; S12 on C10 equatorial | 24.5

### C[C@H]1CC[C@H](C#Cc2nnno2)CS[C@H](S(C)(=O)=O)[C@@H]1S(C)(=O)=O

1: S14-C15-S16-C17 -51°; C15-C20-S21-C22 -87° | 0.0
2: S14-C15-S16-C17 -52°; C15-C20-S21-C22 -87° | 3.3
3: S14-C15-S16-C17 -28°; C15-C20-S21-C22 117° | 7.9
4: S14-C15-S16-C17 81°; C15-C20-S21-C22 122° | 15.3
5: S14-C15-S16-C17 63°; C15-C20-S21-C22 -74° | 16.7

### C[C@H]1CC[C@H](C#Cc2nnno2)CS[C@@H](S(C)(=O)=O)[C@@H]1S(C)(=O)=O

1: S14-C15-S16-C17 -56°; C15-C20-S21-C22 150° | 0.0
2: S14-C15-S16-C17 -59°; C15-C20-S21-C22 -80° | 3.5
3: S14-C15-S16-C17 -153°; C15-C20-S21-C22 -80° | 18.7
4: S14-C15-S16-C17 -44°; C15-C20-S21-C22 79° | 19.2
5: S14-C15-S16-C17 -149°; C15-C20-S21-C22 -78° | 20.8

### C[C@H]1CC[C@@H](C#Cc2nnno2)CS[C@H](S(C)(=O)=O)[C@H]1S(C)(=O)=O

1: S14-C15-S16-C17 61°; C15-C20-S21-C22 67° | 0.0
2: S14-C15-S16-C17 58°; C15-C20-S21-C22 -79° | 0.5
3: S14-C15-S16-C17 59°; C15-C20-S21-C22 -156° | 3.3
4: S14-C15-S16-C17 150°; C15-C20-S21-C22 65° | 4.7
5: S14-C15-S16-C17 103°; C15-C20-S21-C22 -116° | 5.5